Conformers, calculated (isolated molecules, atoms numbered as in the SMILES, hydrogens last, machine-learned potential, ±0.004 eV)

O=[N+]([O-])[C@@H]1O[C@@H](/N=C\C2CC2)C[C@H]1S

conformer: shape | energy above the lowest (eV)
1: O1-N2-C4-O5 24°; O5-C6-N7-C8 -66°; N7-C8-C9-C10 -147°; C12-C13-S14-H26 38° | 0.000
2: O1-N2-C4-O5 24°; O5-C6-N7-C8 -159°; N7-C8-C9-C10 -147°; C12-C13-S14-H26 49° | 0.016
3: O1-N2-C4-O5 23°; O5-C6-N7-C8 -162°; N7-C8-C9-C10 -143°; C12-C13-S14-H26 49° | 0.016

O=[N+]([O-])[C@@H]1O[C@H](/N=C\C2CC2)C[C@@H]1S

1: O1-N2-C4-O5 -158°; O5-C6-N7-C8 55°; N7-C8-C9-C10 152°; C12-C13-S14-H26 -43° | 0.000
2: O1-N2-C4-O5 50°; O5-C6-N7-C8 50°; N7-C8-C9-C10 148°; C12-C13-S14-H26 -52° | 0.022
3: O1-N2-C4-O5 56°; O5-C6-N7-C8 162°; N7-C8-C9-C10 -151°; C12-C13-S14-H26 -55° | 0.057

O=[N+]([O-])[C@@H]1OC[C@@H](C[C@@H]2C[C@@H](/C=C/C3CCCCC3)CCS2)CS1

1: O1-N2-C4-O5 41°; C6-C7-C8-C9 63°; C7-C8-C9-C10 -92°; C10-C11-C12-C13 -6°; C12-C13-C14-C15 -112° | 0.000
2: O1-N2-C4-O5 40°; C6-C7-C8-C9 60°; C7-C8-C9-C10 -104°; C10-C11-C12-C13 138°; C12-C13-C14-C15 8° | 0.026
3: O1-N2-C4-O5 49°; C6-C7-C8-C9 -101°; C7-C8-C9-C10 56°; C10-C11-C12-C13 4°; C12-C13-C14-C15 3° | 0.080
4: O1-N2-C4-O5 -142°; C6-C7-C8-C9 -174°; C7-C8-C9-C10 -173°; C10-C11-C12-C13 -114°; C12-C13-C14-C15 1° | 0.163
5: O1-N2-C4-O5 -142°; C6-C7-C8-C9 -173°; C7-C8-C9-C10 -172°; C10-C11-C12-C13 118°; C12-C13-C14-C15 125° | 0.206

O=[N+]([O-])[C@@H]1OC[C@@](F)(Cl)[C@H]1Cc1cn[nH]c1

1: O1-N2-C4-O5 4°; C7-C10-C11-C12 173°; C10-C11-C12-C13 -125° | 0.000
2: O1-N2-C4-O5 28°; C7-C10-C11-C12 -65°; C10-C11-C12-C13 -80° | 0.012
3: O1-N2-C4-O5 -124°; C7-C10-C11-C12 -176°; C10-C11-C12-C13 73° | 0.017
4: O1-N2-C4-O5 5°; C7-C10-C11-C12 58°; C10-C11-C12-C13 -102° | 0.031
5: O1-N2-C4-O5 -173°; C7-C10-C11-C12 59°; C10-C11-C12-C13 79° | 0.031